Calculated bonds broken and formed (gas phase, 298.15 K, bond dissociation enthalpies in kJ/mol, ±3 kJ/mol):

Clc1c[nH]c2cc(Br)ccc12 + hydrogen bromide (Br) → Brc1ccc2c(Br)c[nH]c2c1 + hydrogen chloride (Cl): ΔH -7 kJ/mol
  broken: C-Cl in Clc1c[nH]c2cc(Br)ccc12 426, Br-H in hydrogen bromide (Br) 365
  formed: C-Br in Brc1ccc2c(Br)c[nH]c2c1 367, Cl-H in hydrogen chloride (Cl) 431

Clc1c[nH]c2cc(Cc3ccccc3)ccc12 + hydrogen chloride (Cl) → Clc1cccc(Cc2ccc3c(Cl)c[nH]c3c2)c1 + hydrogen ([H][H]): ΔH 62 kJ/mol
  broken: C-H in Clc1c[nH]c2cc(Cc3ccccc3)ccc12 471, Cl-H in hydrogen chloride (Cl) 431
  formed: C-Cl in Clc1cccc(Cc2ccc3c(Cl)c[nH]c3c2)c1 405, H-H in hydrogen ([H][H]) 435